# Computed electron affinities of radicals (isolated molecules, 298.15 K, from a machine-learned potential, ±0.5 kcal/mol)

radical: anion; electron affinity (kcal/mol)
CP(C)C(O)(O)[CH]C#N: CP(C)C(O)(O)[CH-]C#N; 47.9